**Calculated effects of one substituent (isolated molecules, 298.15 K, from a machine-learned potential, ±2 kJ/mol)**

Bond dissociation enthalpy

substituent	molecule	product	bond dissociation enthalpy (kJ/mol)
vinyl	C=CCCCCN[N+](=O)[O-]	C=C[CH]CCCN[N+](=O)[O-] + [H]	356
amino	NCCCCN[N+](=O)[O-]	N[CH]CCCN[N+](=O)[O-] + [H]	388
cyano	N#CCCCCN[N+](=O)[O-]	N#C[CH]CCCN[N+](=O)[O-] + [H]	389
methoxycarbonyl	COC(=O)CCCCN[N+](=O)[O-]	COC(=O)[CH]CCCN[N+](=O)[O-] + [H]	399
acetoxy	CC(=O)OCCCCN[N+](=O)[O-]	CC(=O)O[CH]CCCN[N+](=O)[O-] + [H]	405
aminomethyl	NCCCCCN[N+](=O)[O-]	NC[CH]CCCN[N+](=O)[O-] + [H]	409
bromo	O=[N+]([O-])NCCCCBr	O=[N+]([O-])NCCC[CH]Br + [H]	413
H	CCCCN[N+](=O)[O-]	[CH2]CCCN[N+](=O)[O-] + [H]	426

substituent	molecule	product	bond dissociation enthalpy (kJ/mol)
dimethylamino	CN(C)CC#CCCc1ccccc1	CN(C)[CH]C#CCCc1ccccc1 + [H]	340
acetamido	CC(=O)NCC#CCCc1ccccc1	CC(=O)N[CH]C#CCCc1ccccc1 + [H]	345
acetyl	CC(=O)CC#CCCc1ccccc1	CC(=O)[CH]C#CCCc1ccccc1 + [H]	348
hydroxy	OCC#CCCc1ccccc1	O[CH]C#CCCc1ccccc1 + [H]	350
carboxy	O=C(O)CC#CCCc1ccccc1	O=C(O)[CH]C#CCCc1ccccc1 + [H]	352
methoxycarbonyl	COC(=O)CC#CCCc1ccccc1	COC(=O)[CH]C#CCCc1ccccc1 + [H]	352
chloro	ClCC#CCCc1ccccc1	Cl[CH]C#CCCc1ccccc1 + [H]	364
methyl	CCC#CCCc1ccccc1	C[CH]C#CCCc1ccccc1 + [H]	369

Deprotonation enthalpy

substituent	molecule	product	deprotonation enthalpy (kJ/mol)
nitro	NCC(=O)OC[N+](=O)[O-]	NCC(=O)O[CH-][N+](=O)[O-]	1457
formyl	NCC(=O)OCC=O	NCC(=O)O[CH-]C=O	1472
acetyl	CC(=O)COC(=O)CN	CC(=O)[CH-]OC(=O)CN	1496
carboxy	NCC(=O)OCC(=O)O	NCC(=O)O[CH-]C(=O)O	1512
methylsulfonyl	CS(=O)(=O)COC(=O)CN	CS(=O)(=O)[CH-]OC(=O)CN	1512
methoxycarbonyl	COC(=O)COC(=O)CN	COC(=O)[CH-]OC(=O)CN	1516
cyano	N#CCOC(=O)CN	N#C[CH-]OC(=O)CN	1518
carbamoyl	NCC(=O)OCC(N)=O	NCC(=O)O[CH-]C(N)=O	1538